Bonds broken and formed, computed (gas phase, 298.15 K, bond dissociation enthalpies in kJ/mol, ±2 kJ/mol)

CCC(C)OC(F)(F)F + hydrogen chloride (Cl) → chloromethane (CCl) + CCCOC(F)(F)F
Broken: C-C in CCC(C)OC(F)(F)F 381, Cl-H in hydrogen chloride (Cl) 431
Formed: C-Cl in chloromethane (CCl) 350, C-H in CCCOC(F)(F)F 415
ΔH = 812 - 765 = 47 kJ/mol